Calculated electron affinities of radicals (gas phase, 298.15 K, from a machine-learned potential, ±2 kJ/mol)

| radical | anion | electron affinity (kJ/mol) |
| --- | --- | --- |
| [C]#Cc1nccc(C#CC)n1 | [C-]#Cc1nccc(C#CC)n1 | 337 |